# Reaction energies (calculated, gas phase, 298.15 K, ±0.03 eV)

{"reaction": "CS(=O)c1ncccc1F + ClCl ⇌ CS(=O)c1ncc(Cl)cc1F + Cl", "type": "chlorination of the aromatic ring", "delta_h_ev": -1.186}
{"reaction": "CS(=O)c1ncccc1F + O[N+](=O)[O-] ⇌ CS(=O)c1ncc([N+](=O)[O-])cc1F + O", "type": "nitration of the aromatic ring with nitric acid", "delta_h_ev": -1.107}
{"reaction": "CS(=O)c1ncccc1F + ClCl ⇌ O=S(CCl)c1ncccc1F + Cl", "type": "chlorination of a saturated carbon", "delta_h_ev": -1.110}
{"reaction": "CS(=O)c1ncccc1F + ClCl ⇌ CS(=O)c1nccc(Cl)c1F + Cl", "type": "chlorination of the aromatic ring", "delta_h_ev": -1.131}
{"reaction": "CSc1cccnc1Br + OO ⇌ CS(=O)c1cccnc1Br + O", "type": "oxidation of the sulfur atom with hydrogen peroxide", "delta_h_ev": -2.251}
{"reaction": "CSc1cccnc1Br + O[N+](=O)[O-] ⇌ CSc1c([N+](=O)[O-])ccnc1Br + O", "type": "nitration of the aromatic ring with nitric acid", "delta_h_ev": -0.991}
{"reaction": "CSc1cccnc1Br + ClCl ⇌ CSc1ccc(Cl)nc1Br + Cl", "type": "chlorination of the aromatic ring", "delta_h_ev": -1.292}
{"reaction": "CSc1cccnc1Br + Cl ⇌ CSc1cccnc1Cl + Br", "type": "exchange of bromine for chlorine", "delta_h_ev": 0.021}
{"reaction": "CSc1cccnc1C(=O)O + O[N+](=O)[O-] ⇌ CSc1ccc([N+](=O)[O-])nc1C(=O)O + O", "type": "nitration of the aromatic ring with nitric acid", "delta_h_ev": -1.162}
{"reaction": "CSc1cccnc1C(=O)O + CN ⇌ CNC(=O)c1ncccc1SC + O", "type": "condensation of the acid with methylamine", "delta_h_ev": -0.377}
{"reaction": "CSc1cccnc1C(=O)O + ClCl ⇌ CSc1c(Cl)ccnc1C(=O)O + Cl", "type": "chlorination of the aromatic ring", "delta_h_ev": -1.145}
{"reaction": "CSc1cccnc1C(=O)O ⇌ CSc1cccnc1 + O=C=O", "type": "loss of carbon dioxide", "delta_h_ev": -0.311}
{"reaction": "CSc1cccnc1C(F)(F)F + OO ⇌ CS(=O)c1cccnc1C(F)(F)F + O", "type": "oxidation of the sulfur atom with hydrogen peroxide", "delta_h_ev": -2.217}
{"reaction": "CSc1cccnc1C(F)(F)F + ClCl ⇌ CSc1c(Cl)ccnc1C(F)(F)F + Cl", "type": "chlorination of the aromatic ring", "delta_h_ev": -1.201}
{"reaction": "CSc1cccnc1C(F)(F)F + ClCl ⇌ FC(F)(F)c1ncccc1SCCl + Cl", "type": "chlorination of a saturated carbon", "delta_h_ev": -1.187}
{"reaction": "CSc1cccnc1C(F)(F)F + ClCl ⇌ CSc1cc(Cl)cnc1C(F)(F)F + Cl", "type": "chlorination of the aromatic ring", "delta_h_ev": -1.207}
{"reaction": "CSc1cccnc1C(N)=O + O[N+](=O)[O-] ⇌ CSc1ccc([N+](=O)[O-])nc1C(N)=O + O", "type": "nitration of the aromatic ring with nitric acid", "delta_h_ev": -1.239}
{"reaction": "CSc1cccnc1C(N)=O + ClCl ⇌ NC(=O)c1ncccc1SCCl + Cl", "type": "chlorination of a saturated carbon", "delta_h_ev": -1.226}
{"reaction": "CSc1cccnc1C(N)=O + O ⇌ CSc1cccnc1C(=O)O + N", "type": "hydrolysis of the C(=O)-N bond", "delta_h_ev": 0.116}
{"reaction": "CSc1cccnc1C(N)=O + C ⇌ CSc1cccnc1C + NC=O", "type": "exchange of groups with methane", "delta_h_ev": 0.285}
{"reaction": "CSc1cccnc1C1CC1 + ClCl ⇌ CSc1cc(Cl)cnc1C1CC1 + Cl", "type": "chlorination of the aromatic ring", "delta_h_ev": -1.230}
{"reaction": "CSc1cccnc1C1CC1 + [H][H] ⇌ CCCc1ncccc1SC", "type": "opening of the three-membered ring with hydrogen", "delta_h_ev": -1.464}
{"reaction": "CSc1cccnc1C1CC1 + ClCl ⇌ CSc1ccc(Cl)nc1C1CC1 + Cl", "type": "chlorination of the aromatic ring", "delta_h_ev": -1.350}
{"reaction": "CSc1cccnc1C1CC1 + ClCl ⇌ CSc1cccnc1C1(Cl)CC1 + Cl", "type": "chlorination of a saturated carbon", "delta_h_ev": -1.092}
{"reaction": "CSc1cccnc1CN + ClCl ⇌ NCc1ncccc1SCCl + Cl", "type": "chlorination of a saturated carbon", "delta_h_ev": -1.179}
{"reaction": "CSc1cccnc1CN + ClCl ⇌ CSc1cccnc1C(N)Cl + Cl", "type": "chlorination of a saturated carbon", "delta_h_ev": -1.499}
{"reaction": "CSc1cccnc1CN + OO ⇌ CS(=O)c1cccnc1CN + O", "type": "oxidation of the sulfur atom with hydrogen peroxide", "delta_h_ev": -2.216}
{"reaction": "CSc1cccnc1CN + C ⇌ CN + CSc1cccnc1C", "type": "exchange of groups with methane", "delta_h_ev": 0.243}
{"reaction": "CSc1cccnc1P(C)(C)=O + ClCl ⇌ CSc1cccnc1P(C)(=O)CCl + Cl", "type": "chlorination of a saturated carbon", "delta_h_ev": -1.080}
{"reaction": "CSc1cccnc1P(C)(C)=O + ClCl ⇌ CSc1ccc(Cl)nc1P(C)(C)=O + Cl", "type": "chlorination of the aromatic ring", "delta_h_ev": -1.322}
{"reaction": "CSc1cccnc1P(C)(C)=O + ClCl ⇌ CP(C)(=O)c1ncccc1SCCl + Cl", "type": "chlorination of a saturated carbon", "delta_h_ev": -1.227}
{"reaction": "CSc1cccnc1P(C)(C)=O + O[N+](=O)[O-] ⇌ CSc1c([N+](=O)[O-])ccnc1P(C)(C)=O + O", "type": "nitration of the aromatic ring with nitric acid", "delta_h_ev": -1.020}